Calculated torsional profiles (gas phase, the rest relaxed at each angle, atoms numbered as in the SMILES, hydrogens last, ±0.1 kcal/mol)

CC(O)(O)Br

C1-C2-O4-H10 angle (degrees),relative energy (kcal/mol)
0,2.7
30,1.4
60,0.1
90,0.2
120,1.0
150,0.6
180,1.0
210,0.6
240,1.0
270,0.2
300,0.1
330,1.4

C[Si](C)(C)Cc1cccc(Br)c1

Si2-C5-C6-C7 angle (degrees),relative energy (kcal/mol)
0,4.1
30,3.4
60,1.4
90,0.0
120,1.3
150,3.2
180,3.9
210,3.2
240,1.3
270,0.0
300,1.4
330,3.4